Electron affinities of radicals (calculated, isolated molecules, 298.15 K, from a machine-learned potential, ±2 kJ/mol)

{"radical": "[CH2]C(=O)NCC=CCC1CC1", "anion": "[CH2-]C(=O)NCC=CCC1CC1", "electron_affinity_kj_per_mol": 154.5}
{"radical": "[CH2]C(=O)NCC=CCC(F)(F)F", "anion": "[CH2-]C(=O)NCC=CCC(F)(F)F", "electron_affinity_kj_per_mol": 181.2}
{"radical": "CC(=O)NCC=C[CH]C(N)=O", "anion": "CC(=O)NCC=C[CH-]C(N)=O", "electron_affinity_kj_per_mol": 190.5}
{"radical": "[CH2]C(=O)NCC=CCC(N)=O", "anion": "[CH2-]C(=O)NCC=CCC(N)=O", "electron_affinity_kj_per_mol": 216.0}
{"radical": "CC(=O)[N]CC=CCC1CC1", "anion": "CC(=O)[N-]CC=CCC1CC1", "electron_affinity_kj_per_mol": 271.5}
{"radical": "CC(=O)[N]CC=CCC(F)(F)F", "anion": "CC(=O)[N-]CC=CCC(F)(F)F", "electron_affinity_kj_per_mol": 295.3}
{"radical": "CC(=O)[N]CC=CCC(N)=O", "anion": "CC(=O)[N-]CC=CCC(N)=O", "electron_affinity_kj_per_mol": 325.6}
{"radical": "CC(=O)NCC=CCC([NH])=O", "anion": "CC(=O)NCC=CCC([NH-])=O", "electron_affinity_kj_per_mol": 351.2}